## Calculated bond dissociation enthalpies (isolated molecules, 298.15 K, some bonds left out, ±0.5 kcal/mol)

### C=Cc1cccc2ccc(C(=O)O)cc12

bond	radicals formed	bond dissociation enthalpy (kcal/mol)
C-C	vinyl radical, [CH]=C + O=C(O)c1ccc2ccc[c]c2c1	115.1
C-C	C=Cc1cccc2cc[c]cc12 + O=[C]O	107.3
C-O	C=Cc1cccc2ccc([C]=O)cc12 + hydroxyl radical, [OH]	109.3
C-H	[CH]=Cc1cccc2ccc(C(=O)O)cc12 + hydrogen atom, [H]	112.1
C-H	C=[C]c1cccc2ccc(C(=O)O)cc12 + hydrogen atom, [H]	99.0
C-H	C=Cc1[c]ccc2ccc(C(=O)O)cc12 + hydrogen atom, [H]	112.9
C-H	C=Cc1c[c]cc2ccc(C(=O)O)cc12 + hydrogen atom, [H]	112.7
C-H	C=Cc1cc[c]c2ccc(C(=O)O)cc12 + hydrogen atom, [H]	113.5
C-H	C=Cc1cccc2[c]cc(C(=O)O)cc12 + hydrogen atom, [H]	113.3
C-H	C=Cc1cccc2c[c]c(C(=O)O)cc12 + hydrogen atom, [H]	114.2
O-H	C=Cc1cccc2ccc(C([O])=O)cc12 + hydrogen atom, [H]	109.4
C-H	C=Cc1cccc2ccc(C(=O)O)[c]c12 + hydrogen atom, [H]	112.7

### CC=CC1CC(CN)C1

bond	radicals formed	bond dissociation enthalpy (kcal/mol)
C-C	methyl radical, [CH3] + [CH]=CC1CC(CN)C1	102.0
C-C	[CH]=CC + NCC1C[CH]C1	102.1
C-C	CC=CC1C[CH]C1 + [CH2]N	83.5
C-N	[CH2]C1CC(C=CC)C1 + amino radical, [NH2]	84.6
C-H	[CH2]C=CC1CC(CN)C1 + hydrogen atom, [H]	86.8
C-H	C[C]=CC1CC(CN)C1 + hydrogen atom, [H]	108.3
C-H	CC=[C]C1CC(CN)C1 + hydrogen atom, [H]	108.7
C-H	CC=C[C]1CC(CN)C1 + hydrogen atom, [H]	84.7
C-H	CC=CC1[CH]C(CN)C1 + hydrogen atom, [H]	101.1
C-H	CC=CC1C[C](CN)C1 + hydrogen atom, [H]	99.3
C-H	CC=CC1CC([CH]N)C1 + hydrogen atom, [H]	91.5
N-H	CC=CC1CC(C[NH])C1 + hydrogen atom, [H]	100.3

### C#CC(Cc1cccc2c1CCCC2)C(C#N)C1(N)CCCC1

bond	radicals formed	bond dissociation enthalpy (kcal/mol)
C-C	[C]#C + N#CC([CH]Cc1cccc2c1CCCC2)C1(N)CCCC1	118.9
C-C	C#C[CH]C(C#N)C1(N)CCCC1 + [CH2]c1cccc2c1CCCC2	64.2
C-C	C#CC([CH2])C(C#N)C1(N)CCCC1 + [c]1cccc2c1CCCC2	102.2
C-C	C#C[CH]Cc1cccc2c1CCCC2 + N#C[CH]C1(N)CCCC1	67.5
C-C	C#CC([CH]C1(N)CCCC1)Cc1cccc2c1CCCC2 + [C]#N	117.5
C-C	C#CC([CH]C#N)Cc1cccc2c1CCCC2 + N[C]1CCCC1	74.2
C-N	C#CC(Cc1cccc2c1CCCC2)C(C#N)[C]1CCCC1 + amino radical, [NH2]	81.9
C-H	[C]#CC(Cc1cccc2c1CCCC2)C(C#N)C1(N)CCCC1 + hydrogen atom, [H]	131.8
C-H	C#C[C](Cc1cccc2c1CCCC2)C(C#N)C1(N)CCCC1 + hydrogen atom, [H]	83.0
C-H	C#CC([CH]c1cccc2c1CCCC2)C(C#N)C1(N)CCCC1 + hydrogen atom, [H]	87.0
C-H	C#CC(Cc1[c]ccc2c1CCCC2)C(C#N)C1(N)CCCC1 + hydrogen atom, [H]	110.9
C-H	C#CC(Cc1c[c]cc2c1CCCC2)C(C#N)C1(N)CCCC1 + hydrogen atom, [H]	112.8
C-H	C#CC(Cc1cc[c]c2c1CCCC2)C(C#N)C1(N)CCCC1 + hydrogen atom, [H]	110.7
C-H	C#CC(Cc1cccc2c1[CH]CCC2)C(C#N)C1(N)CCCC1 + hydrogen atom, [H]	84.5
C-H	C#CC(Cc1cccc2c1C[CH]CC2)C(C#N)C1(N)CCCC1 + hydrogen atom, [H]	96.6
C-H	C#CC(Cc1cccc2c1CC[CH]C2)C(C#N)C1(N)CCCC1 + hydrogen atom, [H]	96.7
C-H	C#CC(Cc1cccc2c1CCC[CH]2)C(C#N)C1(N)CCCC1 + hydrogen atom, [H]	83.6
C-H	C#CC(Cc1cccc2c1CCCC2)[C](C#N)C1(N)CCCC1 + hydrogen atom, [H]	87.4
N-H	C#CC(Cc1cccc2c1CCCC2)C(C#N)C1([NH])CCCC1 + hydrogen atom, [H]	99.4
C-H	C#CC(Cc1cccc2c1CCCC2)C(C#N)C1(N)[CH]CCC1 + hydrogen atom, [H]	98.2
C-H	C#CC(Cc1cccc2c1CCCC2)C(C#N)C1(N)C[CH]CC1 + hydrogen atom, [H]	96.3

### CCc1ncc(Br)cn1

bond	radicals formed	bond dissociation enthalpy (kcal/mol)
C-C	methyl radical, [CH3] + [CH2]c1ncc(Br)cn1	80.0
C-C	ethyl radical, [CH2]C + Brc1cn[c]nc1	102.6
C-Br	CCc1nc[c]cn1 + bromine atom, [Br]	82.3
C-H	[CH2]Cc1ncc(Br)cn1 + hydrogen atom, [H]	102.3
C-H	C[CH]c1ncc(Br)cn1 + hydrogen atom, [H]	88.0
C-H	CCc1n[c]c(Br)cn1 + hydrogen atom, [H]	107.3

### CCCC(=O)C=CO

bond	radicals formed	bond dissociation enthalpy (kcal/mol)
C-C	methyl radical, [CH3] + [CH2]CC(=O)C=CO	89.4
C-C	ethyl radical, [CH2]C + [CH2]C(=O)C=CO	83.0
C-C	[CH2]CC + O=[C]C=CO	88.2
C-C	CCC[C]=O + [CH]=CO	107.3
C-O	[CH]=CC(=O)CCC + hydroxyl radical, [OH]	119.3
C-H	[CH2]CCC(=O)C=CO + hydrogen atom, [H]	101.4
C-H	C[CH]CC(=O)C=CO + hydrogen atom, [H]	98.8
C-H	CC[CH]C(=O)C=CO + hydrogen atom, [H]	91.2
C-H	CCCC(=O)[C]=CO + hydrogen atom, [H]	116.1
O-H	CCCC(=O)C=C[O] + hydrogen atom, [H]	94.3

### O=C(OB(O)C1CCCN1)Oc1cccc2c1CCCCN2

bond	radicals formed	bond dissociation enthalpy (kcal/mol)
C-O	O=[C]Oc1cccc2c1CCCCN2 + [O]B(O)C1CCCN1	95.7
B-O	[O]C(=O)Oc1cccc2c1CCCCN2 + O[B]C1CCCN1	136.7
B-O	O=C(O[B]C1CCCN1)Oc1cccc2c1CCCCN2 + hydroxyl radical, [OH]	156.3
C-B	O=C(O[B]O)Oc1cccc2c1CCCCN2 + [CH]1CCCN1	96.9
C-O	O=[C]OB(O)C1CCCN1 + [O]c1cccc2c1CCCCN2	78.5
C-O	[O]C(=O)OB(O)C1CCCN1 + [c]1cccc2c1CCCCN2	100.0
O-H	[O]B(OC(=O)Oc1cccc2c1CCCCN2)C1CCCN1 + hydrogen atom, [H]	105.3
C-H	O=C(OB(O)[C]1CCCN1)Oc1cccc2c1CCCCN2 + hydrogen atom, [H]	73.7
C-H	O=C(OB(O)C1[CH]CCN1)Oc1cccc2c1CCCCN2 + hydrogen atom, [H]	96.6
C-H	O=C(OB(O)C1C[CH]CN1)Oc1cccc2c1CCCCN2 + hydrogen atom, [H]	97.6
C-H	O=C(OB(O)C1CC[CH]N1)Oc1cccc2c1CCCCN2 + hydrogen atom, [H]	91.8
N-H	O=C(OB(O)C1CCC[N]1)Oc1cccc2c1CCCCN2 + hydrogen atom, [H]	91.6
C-H	O=C(OB(O)C1CCCN1)Oc1[c]ccc2c1CCCCN2 + hydrogen atom, [H]	115.3
C-H	O=C(OB(O)C1CCCN1)Oc1c[c]cc2c1CCCCN2 + hydrogen atom, [H]	113.1
C-H	O=C(OB(O)C1CCCN1)Oc1cc[c]c2c1CCCCN2 + hydrogen atom, [H]	113.2
C-H	O=C(OB(O)C1CCCN1)Oc1cccc2c1[CH]CCCN2 + hydrogen atom, [H]	89.9
C-H	O=C(OB(O)C1CCCN1)Oc1cccc2c1C[CH]CCN2 + hydrogen atom, [H]	98.9
C-H	O=C(OB(O)C1CCCN1)Oc1cccc2c1CC[CH]CN2 + hydrogen atom, [H]	100.4
C-H	O=C(OB(O)C1CCCN1)Oc1cccc2c1CCC[CH]N2 + hydrogen atom, [H]	93.4
N-H	O=C(OB(O)C1CCCN1)Oc1cccc2c1CCCC[N]2 + hydrogen atom, [H]	94.2

### C=C(C)S(C)=O

bond	radicals formed	bond dissociation enthalpy (kcal/mol)
C-C	C=[C]S(C)=O + methyl radical, [CH3]	100.4
C-S	C=[C]C + C[S]=O	62.3
C-S	C=C(C)[S]=O + methyl radical, [CH3]	51.2
C-H	[CH]=C(C)S(C)=O + hydrogen atom, [H]	110.9
C-H	[CH2]C(=C)S(C)=O + hydrogen atom, [H]	89.1
C-H	[CH2]S(=O)C(=C)C + hydrogen atom, [H]	101.7

### C=Cc1cccc(CCC(F)(F)F)c1

bond	radicals formed	bond dissociation enthalpy (kcal/mol)
C-C	vinyl radical, [CH]=C + FC(F)(F)CCc1c[c]ccc1	115.9
C-C	C=Cc1c[c]ccc1 + [CH2]CC(F)(F)F	103.5
C-C	[CH2]c1cccc(C=C)c1 + [CH2]C(F)(F)F	80.9
C-C	[CH2]Cc1cccc(C=C)c1 + F[C](F)F	102.0
C-F	C=Cc1cccc(CC[C](F)F)c1 + fluorine atom, [F]	127.9
C-H	[CH]=Cc1cccc(CCC(F)(F)F)c1 + hydrogen atom, [H]	110.9
C-H	C=[C]c1cccc(CCC(F)(F)F)c1 + hydrogen atom, [H]	103.2
C-H	C=Cc1[c]ccc(CCC(F)(F)F)c1 + hydrogen atom, [H]	112.5
C-H	C=Cc1c[c]cc(CCC(F)(F)F)c1 + hydrogen atom, [H]	112.7
C-H	C=Cc1cc[c]c(CCC(F)(F)F)c1 + hydrogen atom, [H]	113.0
C-H	C=Cc1cccc([CH]CC(F)(F)F)c1 + hydrogen atom, [H]	88.9
C-H	C=Cc1cccc(C[CH]C(F)(F)F)c1 + hydrogen atom, [H]	102.4
C-H	C=Cc1[c]c(CCC(F)(F)F)ccc1 + hydrogen atom, [H]	112.2